## Conformers (calculated, gas phase, atoms numbered as in the SMILES, hydrogens last, ±0.4 kJ/mol)

### C[Si](C)(C)[C@@]1(C(=O)[C@H]2C[C@H](F)C2)C[C@H](CO)N1

conformer  shape                                                                                                                               ΔE (kJ/mol)
1          C1-Si2-C5-C6 55°; Si2-C5-C6-O7 78°; C5-C6-C8-C9 155°; C13-C14-C15-O16 -57°; C14-C15-O16-H38 -46°; hydrogen bond O16-H···N17 2.20 Å  0.0
2          C1-Si2-C5-C6 -68°; Si2-C5-C6-O7 48°; C5-C6-C8-C9 70°; C13-C14-C15-O16 -56°; C14-C15-O16-H38 -47°; hydrogen bond O16-H···N17 2.27 Å  11.2
3          C1-Si2-C5-C6 -62°; Si2-C5-C6-O7 82°; C5-C6-C8-C9 157°; C13-C14-C15-O16 -178°; C14-C15-O16-H38 169°                                  12.6
4          C1-Si2-C5-C6 -63°; Si2-C5-C6-O7 80°; C5-C6-C8-C9 163°; C13-C14-C15-O16 -175°; C14-C15-O16-H38 -71°                                  15.5
5          C1-Si2-C5-C6 -67°; Si2-C5-C6-O7 48°; C5-C6-C8-C9 79°; C13-C14-C15-O16 -178°; C14-C15-O16-H38 170°                                   17.4

### CC(C)C[C@@H](O)C[N+](=O)[O-]

conformer  shape                                                                                                                       ΔE (kJ/mol)
1          C1-C2-C4-C5 60°; C2-C4-C5-O6 57°; C4-C5-O6-H21 -177°; C4-C5-C7-N8 172°; C5-C7-N8-O9 -163°; hydrogen bond O6-H···O10 2.11 Å  0.0
2          C1-C2-C4-C5 179°; C2-C4-C5-O6 176°; C4-C5-O6-H21 73°; C4-C5-C7-N8 -52°; C5-C7-N8-O9 122°; hydrogen bond O6-H···O10 2.12 Å   3.4
3          C1-C2-C4-C5 174°; C2-C4-C5-O6 75°; C4-C5-O6-H21 73°; C4-C5-C7-N8 -53°; C5-C7-N8-O9 123°; hydrogen bond O6-H···O10 2.09 Å    8.2
4          C1-C2-C4-C5 -81°; C2-C4-C5-O6 60°; C4-C5-O6-H21 -177°; C4-C5-C7-N8 171°; C5-C7-N8-O9 17°; hydrogen bond O6-H···O9 2.09 Å    8.2
5          C1-C2-C4-C5 -173°; C2-C4-C5-O6 -72°; C4-C5-O6-H21 -174°; C4-C5-C7-N8 166°; C5-C7-N8-O9 25°; hydrogen bond O6-H···O9 2.11 Å  8.4